# Conformers of CC(=O)N[C@@H]1CCCO[C@H]1C[C@H](Br)Cc1c[nH]cc1O (computed, isolated molecules, atoms numbered as in the SMILES, hydrogens last, from a machine-learned potential, ±0.4 kJ/mol)

conformer	shape	energy above the lowest (kJ/mol)
1	C1-C2-N4-C5 7°; C2-N4-C5-C6 -104°; O9-C10-C11-C12 -89°; C10-C11-C12-Br13 34°; C11-C12-C14-C15 52°; N4 on C5 equatorial; C11 on C10 equatorial; hydrogen bond O20-H···O3 1.80 Å	0.0
2	C1-C2-N4-C5 -178°; C2-N4-C5-C6 -140°; O9-C10-C11-C12 49°; C10-C11-C12-Br13 -96°; C11-C12-C14-C15 45°; N4 on C5 equatorial; C11 on C10 equatorial; hydrogen bond O20-H···O3 1.93 Å	1.7
3	C1-C2-N4-C5 -171°; C2-N4-C5-C6 66°; O9-C10-C11-C12 -95°; C10-C11-C12-Br13 56°; C11-C12-C14-C15 -68°; N4 on C5 equatorial; C11 on C10 equatorial; hydrogen bond O20-H···O3 1.85 Å	3.5
4	C1-C2-N4-C5 -173°; C2-N4-C5-C6 59°; O9-C10-C11-C12 -167°; C10-C11-C12-Br13 175°; C11-C12-C14-C15 39°; N4 on C5 equatorial; C11 on C10 equatorial; hydrogen bond O20-H···O3 1.95 Å	9.8
5	C1-C2-N4-C5 -177°; C2-N4-C5-C6 -158°; O9-C10-C11-C12 -65°; C10-C11-C12-Br13 77°; C11-C12-C14-C15 -64°; N4 on C5 axial; C11 on C10 axial	21.6